**Reaction energies, computed (gas phase, 298.15 K, ±4 kJ/mol)**

reaction: type; ΔH (kJ/mol); ΔG (kJ/mol)
O=[N+]([O-])c1cccc2ccc(C(F)(F)F)cc12 + ClCl -> O=[N+]([O-])c1c(Cl)ccc2ccc(C(F)(F)F)cc12 + Cl: chlorination of the aromatic ring; -104; -102
O=[N+]([O-])c1cccc2ccc(C(F)(F)F)cc12 + O[N+](=O)[O-] -> O=[N+]([O-])c1cccc2ccc(C(F)(F)F)c([N+](=O)[O-])c12 + O: nitration of the aromatic ring with nitric acid; -59; -48
O=[N+]([O-])c1cccc2ccc(C(F)(F)F)cc12 + O[N+](=O)[O-] -> O=[N+]([O-])c1ccc2ccc(C(F)(F)F)cc2c1[N+](=O)[O-] + O: nitration of the aromatic ring with nitric acid; -88; -81
O=[N+]([O-])c1cccc2ccc(C(F)(F)F)cc12 + ClCl -> O=[N+]([O-])c1cccc2ccc(C(F)(F)F)c(Cl)c12 + Cl: chlorination of the aromatic ring; -76; -72
O=[N+]([O-])c1cccc2ccc(Cl)cc12 + 3 [H][H] -> Nc1cccc2ccc(Cl)cc12 + 2 O: reduction of the nitro group with hydrogen; -473; -460
O=[N+]([O-])c1cccc2ccc(Cl)cc12 + O[N+](=O)[O-] -> O=[N+]([O-])c1ccc2ccc(Cl)cc2c1[N+](=O)[O-] + O: nitration of the aromatic ring with nitric acid; -89; -82
O=[N+]([O-])c1cccc2ccc(Cl)cc12 + O[N+](=O)[O-] -> O=[N+]([O-])c1cc2cccc([N+](=O)[O-])c2cc1Cl + O: nitration of the aromatic ring with nitric acid; -91; -85
O=[N+]([O-])c1cccc2ccc(Cl)cc12 + ClCl -> O=[N+]([O-])c1cc(Cl)cc2ccc(Cl)cc12 + Cl: chlorination of the aromatic ring; -116; -114
O=[N+]([O-])c1cccc2ccc(O)cc12 + ClCl -> O=[N+]([O-])c1cccc2cc(Cl)c(O)cc12 + Cl: chlorination of the aromatic ring; -120; -118
O=[N+]([O-])c1cccc2ccc(O)cc12 + ClCl -> O=[N+]([O-])c1c(Cl)ccc2ccc(O)cc12 + Cl: chlorination of the aromatic ring; -104; -103
O=[N+]([O-])c1cccc2ccc(O)cc12 + O[N+](=O)[O-] -> O=[N+]([O-])c1ccc2ccc(O)cc2c1[N+](=O)[O-] + O: nitration of the aromatic ring with nitric acid; -91; -85
O=[N+]([O-])c1cccc2ccc(O)cc12 + 3 [H][H] -> Nc1cccc2ccc(O)cc12 + 2 O: reduction of the nitro group with hydrogen; -465; -452
OCc1ccc2cccc(C(F)(F)F)c2c1 + O[N+](=O)[O-] -> O=[N+]([O-])c1c(CO)ccc2cccc(C(F)(F)F)c12 + O: nitration of the aromatic ring with nitric acid; -73; -61
OCc1ccc2cccc(C(F)(F)F)c2c1 -> O=Cc1ccc2cccc(C(F)(F)F)c2c1 + [H][H]: loss of hydrogen from the alcohol; 60; 25
OCc1ccc2cccc(C(F)(F)F)c2c1 + O[N+](=O)[O-] -> O=[N+]([O-])c1ccc2ccc(CO)cc2c1C(F)(F)F + O: nitration of the aromatic ring with nitric acid; -80; -74
OCc1ccc2cccc(C(F)(F)F)c2c1 + ClCl -> OCc1ccc2cc(Cl)cc(C(F)(F)F)c2c1 + Cl: chlorination of the aromatic ring; -116; -114
OCc1ccc2cccc(CO)c2c1 + ClCl -> OCc1ccc2cccc(C(O)Cl)c2c1 + Cl: chlorination of a saturated carbon; -131; -128
OCc1ccc2cccc(CO)c2c1 + ClCl -> OCc1ccc2cccc(CO)c2c1Cl + Cl: chlorination of the aromatic ring; -96; -90
OCc1ccc2cccc(CO)c2c1 + ClCl -> OCc1ccc2c(Cl)ccc(CO)c2c1 + Cl: chlorination of the aromatic ring; -118; -116
OCc1ccc2cccc(CO)c2c1 + C -> CO + Cc1ccc2cccc(CO)c2c1: exchange of groups with methane; 20; 11
OCc1ccc2cccc(F)c2c1 + O[N+](=O)[O-] -> O=[N+]([O-])c1cc2cccc(F)c2cc1CO + O: nitration of the aromatic ring with nitric acid; -119; -110
OCc1ccc2cccc(F)c2c1 + C -> CO + Cc1ccc2cccc(F)c2c1: exchange of groups with methane; 20; 10
OCc1ccc2cccc(F)c2c1 -> O=Cc1ccc2cccc(F)c2c1 + [H][H]: loss of hydrogen from the alcohol; 58; 23
OCc1ccc2cccc(F)c2c1 + ClCl -> OCc1ccc2c(Cl)ccc(F)c2c1 + Cl: chlorination of the aromatic ring; -119; -117
OCc1ccc2cccc(O)c2c1 + C -> CO + Cc1ccc2cccc(O)c2c1: exchange of groups with methane; 21; 11
OCc1ccc2cccc(O)c2c1 + ClCl -> OCc1ccc2cccc(O)c2c1Cl + Cl: chlorination of the aromatic ring; -105; -101
OCc1ccc2cccc(O)c2c1 + ClCl -> Oc1cccc2ccc(C(O)Cl)cc12 + Cl: chlorination of a saturated carbon; -138; -134
OCc1ccc2cccc(O)c2c1 -> O=Cc1ccc2cccc(O)c2c1 + [H][H]: loss of hydrogen from the alcohol; 56; 21
OCc1ccc2cccc(S)c2c1 + ClCl -> OCc1ccc2c(Cl)ccc(S)c2c1 + Cl: chlorination of the aromatic ring; -119; -117
OCc1ccc2cccc(S)c2c1 -> O=Cc1ccc2cccc(S)c2c1 + [H][H]: loss of hydrogen from the alcohol; 56; 21
OCc1ccc2cccc(S)c2c1 + ClCl -> OC(Cl)c1ccc2cccc(S)c2c1 + Cl: chlorination of a saturated carbon; -137; -134
OCc1ccc2cccc(S)c2c1 + O[N+](=O)[O-] -> O=[N+]([O-])c1ccc(S)c2cc(CO)ccc12 + O: nitration of the aromatic ring with nitric acid; -109; -103
OCc1cccc2ccc(-c3ccccc3)cc12 + ClCl -> OCc1cccc2ccc(-c3ccccc3Cl)cc12 + Cl: chlorination of the aromatic ring; -112; -109
OCc1cccc2ccc(-c3ccccc3)cc12 + C -> CO + Cc1cccc2ccc(-c3ccccc3)cc12: exchange of groups with methane; 20; 11
OCc1cccc2ccc(-c3ccccc3)cc12 + ClCl -> OCc1cccc2ccc(-c3cccc(Cl)c3)cc12 + Cl: chlorination of the aromatic ring; -124; -120
OCc1cccc2ccc(-c3ccccc3)cc12 -> O=Cc1cccc2ccc(-c3ccccc3)cc12 + [H][H]: loss of hydrogen from the alcohol; 62; 27
OCc1cccc2ccc(C(F)(F)F)cc12 -> O=Cc1cccc2ccc(C(F)(F)F)cc12 + [H][H]: loss of hydrogen from the alcohol; 65; 29
OCc1cccc2ccc(C(F)(F)F)cc12 + O[N+](=O)[O-] -> O=[N+]([O-])c1ccc(CO)c2cc(C(F)(F)F)ccc12 + O: nitration of the aromatic ring with nitric acid; -107; -101
OCc1cccc2ccc(C(F)(F)F)cc12 + ClCl -> OC(Cl)c1cccc2ccc(C(F)(F)F)cc12 + Cl: chlorination of a saturated carbon; -134; -130
OCc1cccc2ccc(C(F)(F)F)cc12 + O[N+](=O)[O-] -> O=[N+]([O-])c1ccc2ccc(C(F)(F)F)cc2c1CO + O: nitration of the aromatic ring with nitric acid; -114; -106
OCc1cccc2ccc(C3CC3)cc12 -> O=Cc1cccc2ccc(C3CC3)cc12 + [H][H]: loss of hydrogen from the alcohol; 61; 25
OCc1cccc2ccc(C3CC3)cc12 + ClCl -> OC(Cl)c1cccc2ccc(C3CC3)cc12 + Cl: chlorination of a saturated carbon; -135; -131
OCc1cccc2ccc(C3CC3)cc12 + [H][H] -> CC(C)c1ccc2cccc(CO)c2c1: opening of the three-membered ring with hydrogen; -153; -120
OCc1cccc2ccc(C3CC3)cc12 + [H][H] -> CCCc1ccc2cccc(CO)c2c1: opening of the three-membered ring with hydrogen; -149; -117
OCc1cccc2ccc(O)cc12 -> O=Cc1cccc2ccc(O)cc12 + [H][H]: loss of hydrogen from the alcohol; 59; 24
OCc1cccc2ccc(O)cc12 + ClCl -> OCc1c(Cl)ccc2ccc(O)cc12 + Cl: chlorination of the aromatic ring; -119; -118
OCc1cccc2ccc(O)cc12 + C -> CO + Cc1cccc2ccc(O)cc12: exchange of groups with methane; 21; 13
OCc1cccc2ccc(O)cc12 + ClCl -> Oc1ccc2cccc(C(O)Cl)c2c1 + Cl: chlorination of a saturated carbon; -133; -130